# Conformers (calculated, isolated molecules, atoms numbered as in the SMILES, hydrogens last, machine-learned potential, ±0.004 eV)

## FC(F)C1=CCC[C@@H]1C1CC1

{"conformer": "1", "shape": "F1-C2-C4-C5 2°; C7-C8-C9-C10 157°", "relative_energy_ev": 0.000}
{"conformer": "2", "shape": "F1-C2-C4-C5 -128°; C7-C8-C9-C10 158°", "relative_energy_ev": 0.008}
{"conformer": "3", "shape": "F1-C2-C4-C5 112°; C7-C8-C9-C10 153°", "relative_energy_ev": 0.043}
{"conformer": "4", "shape": "F1-C2-C4-C5 -124°; C7-C8-C9-C10 -47°", "relative_energy_ev": 0.059}
{"conformer": "5", "shape": "F1-C2-C4-C5 -129°; C7-C8-C9-C10 43°", "relative_energy_ev": 0.087}

## FC(F)C1=CCC[C@@H]1C1CCC1

{"conformer": "1", "shape": "F1-C2-C4-C5 117°; C7-C8-C9-C10 165°", "relative_energy_ev": 0.000}
{"conformer": "2", "shape": "F1-C2-C4-C5 -134°; C7-C8-C9-C10 169°", "relative_energy_ev": 0.017}
{"conformer": "3", "shape": "F1-C2-C4-C5 -133°; C7-C8-C9-C10 60°", "relative_energy_ev": 0.025}
{"conformer": "4", "shape": "F1-C2-C4-C5 -7°; C7-C8-C9-C10 61°", "relative_energy_ev": 0.032}
{"conformer": "5", "shape": "F1-C2-C4-C5 113°; C7-C8-C9-C10 59°", "relative_energy_ev": 0.063}

## FC(F)C1=CCC[C@@H]1[C@@H]1CO1

{"conformer": "1", "shape": "F1-C2-C4-C5 118°; C7-C8-C9-C10 147°", "relative_energy_ev": 0.000}
{"conformer": "2", "shape": "F1-C2-C4-C5 113°; C7-C8-C9-C10 147°", "relative_energy_ev": 0.000}
{"conformer": "3", "shape": "F1-C2-C4-C5 -125°; C7-C8-C9-C10 -82°", "relative_energy_ev": 0.003}
{"conformer": "4", "shape": "F1-C2-C4-C5 -130°; C7-C8-C9-C10 151°", "relative_energy_ev": 0.034}
{"conformer": "5", "shape": "F1-C2-C4-C5 -9°; C7-C8-C9-C10 22°", "relative_energy_ev": 0.037}

## FC(F)C1=CCC[C@@H]1[C@H]1CO1

{"conformer": "1", "shape": "F1-C2-C4-C5 -121°; C7-C8-C9-C10 106°", "relative_energy_ev": 0.000}
{"conformer": "2", "shape": "F1-C2-C4-C5 -126°; C7-C8-C9-C10 -27°", "relative_energy_ev": 0.021}
{"conformer": "3", "shape": "F1-C2-C4-C5 108°; C7-C8-C9-C10 96°", "relative_energy_ev": 0.031}
{"conformer": "4", "shape": "F1-C2-C4-C5 -125°; C7-C8-C9-C10 -41°", "relative_energy_ev": 0.055}
{"conformer": "5", "shape": "F1-C2-C4-C5 122°; C7-C8-C9-C10 -26°", "relative_energy_ev": 0.058}